Computed geometry (gas phase, Å, at the energy minimum)

39
C14H17FN6O
H 1.7853 -0.8774 0.5854
H -1.1109 2.1624 0.5912
H -1.1062 -6.4388 -0.9948
H -2.2729 -0.4267 0.1322
H 0.5239 -2.6033 0.0814
C 1.4068 1.1310 0.8922
H -2.4975 1.7191 -0.3925
C -1.2283 -2.7157 -1.0852
H 0.3278 -2.5073 -2.5352
F -2.5697 -2.2991 -0.9786
C 1.8245 2.2577 0.9403
C -1.1449 -5.3777 -1.0161
H -1.2930 -2.6121 -3.2258
N 2.2188 3.5506 1.0024
H 1.6044 -0.4603 2.9746
C 0.9519 -0.2587 0.9330
O -0.3112 0.1769 2.9881
C -0.0252 -0.0454 -1.4354
H 1.6402 4.2003 2.9569
N -0.7778 -0.7430 -2.4744
C -0.4509 -2.1124 0.0732
N 2.5923 5.5847 1.6364
C -1.2044 -4.1749 -1.0357
C -0.7081 -2.1824 -2.4144
H 0.4430 -1.6855 2.4750
C 0.6884 -0.6216 2.4078
C 2.0907 4.4393 2.0113
H 0.2675 2.1092 -1.2759
H -0.9549 -2.3830 1.0011
N 3.0389 5.3898 0.3593
H 1.0350 -0.0949 -1.6980
N -1.4751 0.0963 0.4701
H -1.7471 -0.4529 -2.4533
C -0.2558 -0.5912 0.0044
C -1.4766 1.4425 -0.1383
H -1.0729 1.6254 -2.2958
C -0.5453 1.3964 -1.3711
H -1.0387 0.1922 2.3421
N 2.8279 4.1903 -0.0380

Structure: C#C[C@]1(F)CN[C@H]2CCN[C@@]2([C@@H](C#Cn2cnnn2)CO)C1

17
C7H4FNO3S
H 0.8243 -3.1391 -2.3814
C -0.6162 0.4048 0.0421
H -0.1844 4.6027 3.6496
H 0.7720 -3.8361 -0.7499
C -0.1250 3.9788 2.7920
C -0.0684 3.2702 1.8224
O -0.8467 -2.6418 -1.2589
N 0.8437 -1.1643 -0.5345
O -1.3614 -0.6213 -0.4314
F 0.0486 3.1784 -0.4769
S 1.6164 1.4176 0.6907
C -0.3808 -1.5207 -0.7532
O -1.0799 1.5555 0.5692
C 0.6769 0.1171 -0.0036
C 0.0463 2.4129 0.6555
C 0.1795 -3.5749 -1.6227
H -0.3450 -4.4398 -2.0092

Structure: C#C[C@]1(F)Oc2oc(OC)nc2S1

40
C15H19N3O3
H 0.5283 2.1972 4.8304
H 1.2650 1.5554 6.3040
H -1.3063 -2.1654 -4.7547
N -2.1017 -0.2181 -5.2605
H 0.0009 0.8864 1.2099
C 1.0235 -1.1040 2.7171
H -3.1649 -0.4254 0.1559
H 0.0656 -1.5273 3.0368
C -1.2216 -1.0995 -4.6430
H 0.9682 -1.9679 0.7688
C -0.3192 -0.3990 -3.9183
C -0.0569 -0.0874 0.7083
O -1.3149 -0.6754 0.9635
H -2.4620 1.0363 0.8883
H 2.2753 1.9480 4.9066
O -0.6155 0.9330 -4.0662
H 0.1659 -0.2675 5.0066
C -1.6918 0.9438 -4.8821
H 2.0102 -0.5462 0.8990
C 1.0559 -0.9749 1.2091
C -0.0796 0.2111 -0.8171
C 1.5418 2.2731 -1.2818
H -1.9701 -0.0603 -1.8681
H -1.7257 1.5870 -1.2840
H 1.5626 -0.0104 -3.0131
C -0.3439 -2.0911 -1.4325
H 1.8219 -1.7759 3.0525
C -2.2514 0.1473 0.2861
C -1.5849 0.5366 -1.0438
N 0.3795 -0.9697 -1.5931
C 1.3119 1.5479 5.2160
H 1.9146 -0.5190 5.0858
C 0.8123 1.3304 -1.1079
H -2.0935 1.9066 -5.1417
N -0.9210 -3.0958 -1.3436
C 0.7873 -0.7717 -3.0004
H 1.2193 -1.7144 -3.3283
O 1.2009 0.1775 3.2841
C 1.1331 0.1433 4.6946
H 2.1808 3.1058 -1.4430

Structure: C#C[C@]1(N(C#N)Cc2cnco2)CCO[C@H]1CCOCC